Relaxed molecules: calculated positions (Å); atoms in the order of the SMILES, hydrogens last

atom x y z
C1 -2.710 2.833 -0.446
C2 -2.026 1.759 -0.028
C3 -0.667 1.512 -0.477
C4 0.152 0.497 -0.132
C5 1.555 0.436 -0.672
C6 1.814 -0.735 -1.583
C7 0.879 -1.550 -2.071
C8 -0.272 -0.576 0.816
O9 -1.426 -0.946 0.917
C10 0.812 -1.197 1.692
N11 0.348 -2.193 2.631
H12 -3.718 3.022 -0.110
H13 -2.274 3.541 -1.139
H14 -2.478 1.051 0.649
H15 -0.263 2.263 -1.151
H16 1.771 1.360 -1.212
H17 2.277 0.401 0.150
H18 2.851 -0.899 -1.853
H19 1.147 -2.367 -2.726
H20 -0.169 -1.422 -1.838
H21 1.314 -0.389 2.230
H22 1.565 -1.640 1.039
H23 -0.399 -1.803 3.192
H24 -0.080 -2.956 2.122

Bonds of each atom but hydrogen, with their lengths:
C1: C2 1.340, H12 1.079, H13 1.082
C2: C1 1.340, C3 1.452, H14 1.079
C3: C2 1.452, C4 1.349, H15 1.087
C4: C3 1.349, C5 1.505, C8 1.493
C5: C4 1.505, C6 1.506, H16 1.092, H17 1.095
C6: C5 1.506, C7 1.333, H18 1.084
C7: C6 1.333, H19 1.081, H20 1.081
C8: C4 1.493, O9 1.216, C10 1.526
O9: C8 1.216
C10: C8 1.526, N11 1.445, H21 1.093, H22 1.091
N11: C10 1.445, H23 1.012, H24 1.012

Double bonds: C1=C2, C3=C4, C6=C7, C8=O9

SMILES: C=C/C=C(/CC=C)C(=O)CN


atom x y z
C1 -1.613 2.499 -1.735
C2 -1.230 1.418 -1.035
C3 -1.549 0.067 -1.501
C4 -1.063 -1.118 -1.092
C5 0.024 -1.413 -0.145
C6 -0.127 -2.462 0.764
C7 0.882 -2.794 1.659
C8 2.072 -2.080 1.624
Cl9 3.342 -2.484 2.731
C10 2.265 -1.053 0.709
C11 1.241 -0.726 -0.169
O12 -0.570 1.448 0.146
C13 -0.217 2.726 0.640
H14 -1.404 3.509 -1.422
H15 -2.150 2.354 -2.658
H16 -2.312 0.046 -2.269
H17 -1.528 -1.995 -1.530
H18 -1.055 -3.019 0.781
H19 0.754 -3.595 2.371
H20 3.206 -0.523 0.686
H21 1.391 0.064 -0.890
H22 -1.106 3.329 0.831
H23 0.314 2.551 1.570
H24 0.431 3.251 -0.064

Bonds of each atom but hydrogen, with their lengths:
C1: C2 1.344, H14 1.078, H15 1.078
C2: C1 1.344, C3 1.464, O12 1.353
C3: C2 1.464, C4 1.345, H16 1.083
C4: C3 1.345, C5 1.472, H17 1.085
C5: C4 1.472, C6 1.396, C11 1.398
C6: C5 1.396, C7 1.389, H18 1.082
C7: C6 1.389, C8 1.388, H19 1.079
C8: C7 1.388, Cl9 1.733, C10 1.389
Cl9: C8 1.733
C10: C8 1.389, C11 1.388, H20 1.080
C11: C5 1.398, C10 1.388, H21 1.080
O12: C2 1.353, C13 1.415
C13: O12 1.415, H22 1.091, H23 1.085, H24 1.091

Double bonds: C1=C2, C3=C4
Aromatic bonds: C5:C6, C5:C11, C6:C7, C7:C8, C8:C10, C10:C11

SMILES: C=C(/C=C\c1ccc(Cl)cc1)OC


atom x y z
C1 1.765 -0.859 1.723
S2 1.644 0.913 2.042
C3 1.637 1.525 0.367
O4 0.408 1.224 -0.322
C5 0.449 0.224 -1.217
O6 1.433 -0.370 -1.559
C7 -0.943 -0.043 -1.740
C8 -1.845 -0.445 -0.608
O9 -1.568 -1.199 0.292
O10 -3.048 0.133 -0.729
O11 -3.921 -0.294 0.329
H12 1.903 -1.334 2.691
H13 0.850 -1.233 1.271
H14 2.618 -1.076 1.087
H15 1.694 2.607 0.424
H16 2.467 1.121 -0.205
H17 -0.892 -0.865 -2.451
H18 -1.338 0.842 -2.232
H19 -3.313 -0.870 0.838

Bonds of each atom but hydrogen, with their lengths:
C1: S2 1.805, H12 1.087, H13 1.087, H14 1.086
S2: C1 1.805, C3 1.783
C3: S2 1.783, O4 1.441, H15 1.085, H16 1.086
O4: C3 1.441, C5 1.343
C5: O4 1.343, O6 1.199, C7 1.511
O6: C5 1.199
C7: C5 1.511, C8 1.502, H17 1.088, H18 1.087
C8: C7 1.502, O9 1.206, O10 1.340
O9: C8 1.206
O10: C8 1.340, O11 1.437
O11: O10 1.437, H19 0.980

Double bonds: C5=O6, C8=O9

SMILES: CSCOC(=O)CC(=O)OO


atom x y z
C1 3.218 0.757 -0.400
C2 2.310 0.010 -1.022
C3 1.100 0.578 -1.697
N4 -0.151 0.327 -0.969
C5 -0.402 1.178 0.117
C6 -0.924 0.739 1.265
N7 -1.213 -0.643 1.441
C8 -2.592 -0.955 1.080
C9 -0.927 -1.074 2.800
C10 0.963 0.067 -3.136
O11 1.904 -0.185 -3.833
O12 -0.303 -0.036 -3.559
H13 4.062 0.312 0.107
H14 3.147 1.837 -0.392
H15 2.404 -1.070 -1.033
H16 1.212 1.663 -1.778
H17 -0.202 -0.631 -0.631
H18 -0.201 2.227 -0.045
H19 -1.161 1.434 2.066
H20 -2.782 -0.638 0.056
H21 -3.315 -0.456 1.738
H22 -2.746 -2.031 1.149
H23 0.115 -0.870 3.037
H24 -1.561 -0.562 3.537
H25 -1.100 -2.145 2.883
H26 -0.856 0.164 -2.781

Bonds of each atom but hydrogen, with their lengths:
C1: C2 1.330, H13 1.080, H14 1.082
C2: C1 1.330, C3 1.497, H15 1.084
C3: C2 1.497, N4 1.469, C10 1.533, H16 1.094
N4: C3 1.469, C5 1.402, H17 1.017
C5: N4 1.402, C6 1.335, H18 1.080
C6: C5 1.335, N7 1.423, H19 1.087
N7: C6 1.423, C8 1.459, C9 1.454
C8: N7 1.459, H20 1.089, H21 1.098, H22 1.089
C9: N7 1.454, H23 1.088, H24 1.099, H25 1.088
C10: C3 1.533, O11 1.198, O12 1.339
O11: C10 1.198
O12: C10 1.339, H26 0.975

Double bonds: C1=C2, C5=C6, C10=O11

SMILES: C=C[C@H](N/C=C\N(C)C)C(=O)O


atom x y z
N1 -0.936 1.728 0.628
C2 -1.126 0.449 0.258
O3 -2.251 -0.048 0.226
N4 0.012 -0.274 -0.088
Si5 1.742 0.157 -0.122
C6 -0.063 -1.613 -0.515
O7 0.995 -2.137 -0.795
O8 -1.228 -2.201 -0.583
H9 -0.026 2.142 0.681
H10 -1.750 2.244 0.901
H11 2.276 0.148 -1.484
H12 2.512 -0.625 0.846
H13 1.748 1.564 0.344
H14 -1.906 -1.534 -0.294

Bonds of each atom but hydrogen, with their lengths:
N1: C2 1.345, H9 1.001, H10 1.002
C2: N1 1.345, O3 1.230, N4 1.392
O3: C2 1.230
N4: C2 1.392, Si5 1.783, C6 1.407
Si5: N4 1.783, H11 1.463, H12 1.463, H13 1.482
C6: N4 1.407, O7 1.213, O8 1.307
O7: C6 1.213
O8: C6 1.307, H14 0.994

Double bonds: C2=O3, C6=O7

SMILES: NC(=O)N([SiH3])C(=O)O


atom x y z
O1 0.204 -1.431 -1.442
C2 -0.647 -2.281 -1.412
O3 -0.546 -3.457 -2.048
C4 -1.958 -2.147 -0.684
C5 -1.913 -0.949 0.232
O6 -2.680 -0.019 0.156
C7 -0.859 -1.000 1.348
O8 -0.392 -2.073 1.655
C9 -0.484 0.312 1.986
C10 0.400 1.079 1.030
C11 1.749 0.748 0.917
C12 2.568 1.402 0.009
C13 2.024 2.394 -0.798
Cl14 3.037 3.211 -1.941
C15 0.683 2.739 -0.705
C16 -0.125 2.075 0.210
H17 0.307 -3.452 -2.501
H18 -2.139 -3.055 -0.112
H19 -2.762 -2.015 -1.405
H20 -1.389 0.880 2.196
H21 0.039 0.091 2.913
H22 2.161 -0.036 1.539
H23 3.613 1.148 -0.082
H24 0.281 3.513 -1.342
H25 -1.175 2.325 0.277

Bonds of each atom but hydrogen, with their lengths:
O1: C2 1.203
C2: O1 1.203, O3 1.341, C4 1.506
O3: C2 1.341, H17 0.966
C4: C2 1.506, C5 1.509, H18 1.088, H19 1.088
C5: C4 1.509, O6 1.208, C7 1.536
O6: C5 1.208
C7: C5 1.536, O8 1.210, C9 1.506
O8: C7 1.210
C9: C7 1.506, C10 1.511, H20 1.089, H21 1.087
C10: C9 1.511, C11 1.394, C16 1.393
C11: C10 1.394, C12 1.387, H22 1.082
C12: C11 1.387, C13 1.390, H23 1.079
C13: C12 1.390, Cl14 1.732, C15 1.388
Cl14: C13 1.732
C15: C13 1.388, C16 1.390, H24 1.080
C16: C10 1.393, C15 1.390, H25 1.081

Double bonds: O1=C2, C5=O6, C7=O8
Aromatic bonds: C10:C11, C10:C16, C11:C12, C12:C13, C13:C15, C15:C16

SMILES: O=C(O)CC(=O)C(=O)Cc1ccc(Cl)cc1